**Vibrations (calculated, gas phase, harmonic)**

**C=CCC/C(=N/C)C(=O)OC, C8H13NO2**

Frequencies (harmonic, cm-1): 26, 62, 78, 99, 114, 135, 162, 188, 208, 258, 293, 309, 350, 400, 452, 496, 563, 595, 660, 798, 826, 853, 929, 940, 952, 1012, 1019, 1036, 1048, 1117, 1122, 1145, 1183, 1201, 1223, 1243, 1245, 1318, 1323, 1353, 1374, 1442, 1459, 1474, 1479, 1484, 1493, 1495, 1506, 1514, 1694, 1711, 1785, 3034, 3039, 3056, 3064, 3083, 3115, 3123, 3128, 3138, 3147, 3148, 3181, 3234
Zero-point energy: 126.8 kcal/mol
Entropy at 298.15 K (vibrations below 60 cm^-1 counted as 60): 467.5 J/(mol K)
Rotational constants (GHz): 1.261, 0.985, 0.714

**CC(C)(C)[C@H](O)C(=O)OCCN, C8H17NO3**

Frequencies (harmonic, cm-1): 41, 71, 75, 101, 142, 190, 220, 235, 253, 274, 278, 288, 300, 326, 350, 374, 393, 400, 410, 441, 534, 570, 680, 754, 814, 816, 882, 906, 943, 955, 959, 966, 970, 1040, 1051, 1060, 1072, 1123, 1134, 1214, 1239, 1260, 1266, 1279, 1300, 1313, 1345, 1355, 1399, 1405, 1414, 1431, 1446, 1461, 1486, 1493, 1498, 1498, 1513, 1514, 1516, 1528, 1658, 1774, 2985, 3028, 3030, 3034, 3052, 3073, 3087, 3098, 3102, 3107, 3120, 3129, 3134, 3145, 3507, 3601, 3759
Zero-point energy: 160.1 kcal/mol
Entropy at 298.15 K (vibrations below 60 cm^-1 counted as 60): 484.2 J/(mol K)
Rotational constants (GHz): 1.452, 0.646, 0.569

**CC#C[C@H](CC=O)CP(C)C, C9H15OP**

Frequencies (harmonic, cm-1): 31, 55, 64, 79, 96, 106, 118, 160, 194, 204, 212, 230, 278, 286, 294, 311, 374, 484, 499, 615, 686, 729, 740, 752, 794, 831, 850, 891, 908, 951, 972, 974, 1047, 1058, 1058, 1114, 1163, 1177, 1236, 1272, 1290, 1317, 1331, 1361, 1388, 1417, 1420, 1451, 1463, 1470, 1470, 1477, 1486, 1494, 1494, 1771, 2313, 2949, 3017, 3023, 3025, 3034, 3047, 3052, 3074, 3087, 3112, 3112, 3121, 3121, 3126, 3135
Zero-point energy: 136.3 kcal/mol
Entropy at 298.15 K (vibrations below 60 cm^-1 counted as 60): 511.9 J/(mol K)
Rotational constants (GHz): 1.229, 0.534, 0.419

**Nc1ccc([C@H](CCc2ccccc2)N=O)cc1, C15H16N2O**

Frequencies (harmonic, cm-1): 18, 26, 40, 50, 56, 80, 130, 155, 204, 255, 279, 288, 352, 361, 383, 411, 415, 423, 433, 485, 501, 542, 565, 603, 628, 632, 650, 710, 740, 748, 765, 802, 830, 834, 846, 860, 868, 929, 936, 963, 972, 988, 997, 1005, 1019, 1028, 1034, 1051, 1082, 1096, 1114, 1146, 1170, 1180, 1200, 1201, 1225, 1230, 1239, 1289, 1309, 1325, 1331, 1354, 1356, 1373, 1384, 1391, 1474, 1484, 1492, 1497, 1534, 1558, 1588, 1632, 1633, 1654, 1657, 1675, 3039, 3044, 3065, 3086, 3095, 3166, 3169, 3170, 3171, 3185, 3185, 3192, 3193, 3207, 3566, 3670
Zero-point energy: 175.8 kcal/mol
Entropy at 298.15 K (vibrations below 60 cm^-1 counted as 60): 540.8 J/(mol K)
Rotational constants (GHz): 0.607, 0.275, 0.222

**CSC#CCc1ccco1, C8H8OS**

Frequencies (harmonic, cm-1): 18, 42, 53, 108, 160, 222, 233, 264, 327, 411, 436, 610, 625, 640, 711, 724, 745, 823, 878, 899, 952, 956, 978, 1002, 1024, 1089, 1102, 1163, 1227, 1232, 1255, 1354, 1355, 1429, 1472, 1473, 1491, 1553, 1647, 2253, 3036, 3058, 3069, 3157, 3162, 3260, 3272, 3293
Zero-point energy: 86.1 kcal/mol
Entropy at 298.15 K (vibrations below 60 cm^-1 counted as 60): 430.1 J/(mol K)
Rotational constants (GHz): 3.614, 0.417, 0.394